Computed conformers of CO[C@H]1CC[C@H](C(C)=O)[C@]1(CO)C(F)F (gas phase, atoms numbered as in the SMILES, hydrogens last, ±0.1 kcal/mol)

conformer	shape	relative energy (kcal/mol)
1	C1-O2-C3-C4 74°; C5-C6-C7-C8 33°; C6-C10-C11-O12 59°; C10-C11-O12-H30 70°; C6-C10-C13-F14 -49°; hydrogen bond O12-H···O2 2.02 Å	0.00
2	C1-O2-C3-C4 76°; C5-C6-C7-C8 143°; C6-C10-C11-O12 61°; C10-C11-O12-H30 71°; C6-C10-C13-F14 73°; hydrogen bond O12-H···O2 2.06 Å	0.82
3	C1-O2-C3-C4 80°; C5-C6-C7-C8 53°; C6-C10-C11-O12 41°; C10-C11-O12-H30 61°; C6-C10-C13-F14 -172°; hydrogen bond O12-H···O2 1.97 Å	1.28
4	C1-O2-C3-C4 79°; C5-C6-C7-C8 134°; C6-C10-C11-O12 41°; C10-C11-O12-H30 62°; C6-C10-C13-F14 -68°; hydrogen bond O12-H···O2 2.00 Å	1.41
5	C1-O2-C3-C4 77°; C5-C6-C7-C8 94°; C6-C10-C11-O12 -48°; C10-C11-O12-H30 -65°; C6-C10-C13-F14 176°	2.90